**Bonds broken and formed, calculated (gas phase, 298.15 K, bond dissociation enthalpies in kJ/mol, ±1.8 kJ/mol)**

CC(=O)CS + BrBr (bromine) → SCBr + CC(=O)Br; broken C-C in CC(=O)CS 320.6, Br-Br in BrBr (bromine) 192.5; formed C-Br in SCBr 260.7, C-Br in CC(=O)Br 290.0; ΔH 513.1 - 550.7 = -37.6 kJ/mol